One bond to hydrogen stretched or pressed, calculated positions (Å) and forces (eV/Å, ±0.009). Atoms in the order of the SMILES, hydrogens last

molecule                   bond    relaxed length (Å)  length (Å)  force on H, away from its neighbour (eV/Å)  energy above the relaxed shape (eV)
NC[C@H](O)/C=C\C1CC1       O4–H15  0.966               1.063       -3.364                                      0.183
C=C(CO/C=C/C1CCC1)c1cccs1  C9–H25  1.087               1.305       -3.933                                      0.527
C/C(=N\O)C(C)(C)C          C1–H11  1.089               1.002       3.740                                       0.150

NC[C@H](O)/C=C\C1CC1:

atom x y z Fx Fy Fz
N1 2.899 0.601 -1.398 -0.012 0.018 0.006
C2 1.763 0.926 -0.533 0.003 -0.033 -0.006
C3 0.474 0.668 -1.309 0.133 -0.003 -0.138
O4 0.523 1.361 -2.542 3.009 -0.211 -1.083
C5 -0.722 1.145 -0.548 -0.029 0.026 0.023
C6 -1.387 0.448 0.378 0.025 0.000 -0.030
C7 -1.098 -0.930 0.811 -0.009 0.014 0.017
C8 -2.243 -1.800 1.268 0.003 -0.013 -0.013
C9 -1.268 -1.273 2.273 0.021 -0.003 0.012
H10 3.748 1.033 -1.063 0.003 0.008 -0.008
H11 3.061 -0.397 -1.420 -0.007 -0.009 -0.003
H12 1.739 0.366 0.405 0.018 -0.012 0.013
H13 1.809 1.987 -0.293 0.003 0.026 -0.003
H14 0.396 -0.410 -1.499 0.008 -0.009 0.019
H15 1.532 1.271 -2.863 -3.144 0.197 1.199
H16 -1.026 2.159 -0.775 0.002 -0.004 -0.002
H17 -2.223 0.925 0.879 -0.004 0.004 0.004
H18 -0.292 -1.440 0.302 0.000 0.000 -0.007
H19 -3.230 -1.361 1.244 -0.004 0.004 -0.004
H20 -2.203 -2.848 1.019 -0.006 -0.005 0.004
H21 -0.562 -1.962 2.711 -0.013 0.002 -0.002
H22 -1.596 -0.478 2.925 0.004 -0.002 -0.002

C=C(CO/C=C/C1CCC1)c1cccs1:

atom x y z Fx Fy Fz
C1 -0.983 -1.319 -2.066 -0.009 0.021 0.005
C2 -1.297 -1.544 -0.786 0.008 -0.008 -0.019
C3 -2.150 -0.577 0.000 0.005 -0.007 0.015
O4 -2.426 0.629 -0.678 0.012 0.000 -0.005
C5 -1.456 1.584 -0.649 0.012 0.020 0.011
C6 -0.218 1.491 -0.157 -0.025 -0.010 -0.013
C7 0.732 2.633 -0.188 0.076 0.056 0.006
C8 1.462 3.044 1.116 0.121 -0.031 0.111
C9 2.717 3.345 0.269 2.958 -0.948 1.331
C10 2.131 2.426 -0.824 0.141 -0.064 -0.002
C11 -0.874 -2.735 -0.049 -0.001 -0.001 0.018
C12 -1.219 -3.096 1.232 0.023 -0.029 -0.036
C13 -0.637 -4.327 1.642 -0.016 0.008 0.036
C14 0.144 -4.879 0.671 0.004 0.013 -0.034
S15 0.177 -3.915 -0.744 -0.003 0.000 0.011
H16 -1.314 -0.419 -2.560 0.003 -0.009 -0.001
H17 -0.388 -2.021 -2.633 0.002 -0.008 -0.003
H18 -3.121 -1.032 0.196 -0.005 -0.001 0.002
H19 -1.680 -0.359 0.964 0.001 0.004 0.002
H20 -1.821 2.497 -1.100 -0.001 0.000 -0.001
H21 0.147 0.560 0.259 0.011 -0.013 0.004
H22 0.255 3.509 -0.631 -0.014 0.010 -0.008
H23 1.619 2.173 1.752 -0.020 -0.004 -0.010
H24 1.027 3.845 1.710 0.020 0.013 0.003
H25 3.882 3.036 0.769 -3.488 0.999 -1.520
H26 2.733 4.385 -0.056 0.194 -0.036 0.075
H27 2.258 2.705 -1.868 0.024 0.011 0.014
H28 2.459 1.395 -0.687 -0.023 0.005 -0.003
H29 -1.872 -2.510 1.859 -0.015 0.019 0.013
H30 -0.792 -4.776 2.610 0.002 0.007 -0.008
H31 0.703 -5.798 0.708 0.006 -0.015 0.004

C/C(=N\O)C(C)(C)C:

atom x y z Fx Fy Fz
C1 0.205 -1.619 -1.205 -0.412 -0.427 3.470
C2 -0.477 -0.413 -0.632 0.001 0.008 0.093
N3 -1.630 -0.031 -1.030 0.009 0.015 0.005
O4 -2.123 -0.885 -2.039 -0.037 -0.005 -0.015
C5 0.191 0.408 0.454 -0.021 -0.001 -0.005
C6 0.452 -0.489 1.667 -0.008 -0.023 -0.016
C7 1.521 0.948 -0.081 0.007 0.043 -0.006
C8 -0.684 1.581 0.885 0.016 0.021 0.017
H9 1.176 -1.788 -0.749 -0.024 -0.010 0.056
H10 -0.416 -2.502 -1.060 0.004 0.006 0.081
H11 0.321 -1.508 -2.194 0.439 0.418 -3.691
H12 -2.976 -0.490 -2.230 0.038 -0.016 0.004
H13 -0.484 -0.881 2.065 0.001 0.000 0.004
H14 0.941 0.088 2.452 0.008 0.007 0.004
H15 1.098 -1.332 1.420 -0.005 0.007 0.004
H16 2.196 0.147 -0.379 0.007 -0.009 -0.004
H17 1.356 1.595 -0.943 0.003 -0.012 0.018
H18 2.019 1.533 0.694 -0.013 -0.015 -0.011
H19 -0.168 2.144 1.664 -0.005 -0.008 -0.007
H20 -1.638 1.237 1.277 -0.008 -0.004 0.005
H21 -0.889 2.249 0.051 0.001 0.001 -0.008